# Enthalpies of isomers (computed, isolated molecules, 298.15 K)

## C11H23ClF2N3P (±0.3 kcal/mol)

isomer	ΔH relative to the lowest isomer listed (kcal/mol)
CC(C)(CF)[C@@H](F)[P@](CCCl)N1CC[C@@H](NN)C1	0.0
CC(C)(CF)[C@@H](F)[P@@](CCCl)N1CC[C@@H](NN)C1	1.2
CC(C)(CF)[C@@H](F)[P@](CCCl)N1CC[C@H](NN)C1	1.5
CC(C)(CF)[C@@H](F)[P@@](CCCl)N1CC[C@H](NN)C1	2.3

## C4H5NOS (±0.17 kcal/mol)

isomer	ΔH relative to the lowest isomer listed (kcal/mol)
C[S@@](=O)/C=C/C#N	0.0
C[S@@](=O)/C=C\C#N	3.3

## C13H24N5O3P (±0.9 kcal/mol)

isomer	ΔH relative to the lowest isomer listed (kcal/mol)
CP(C)c1nc(C(=O)O[C@@H]2C[C@H](NN)[C@](C)(CCO)C2)n[nH]1	0.0
CP(C)c1nncc(NCC(C)(C)C)c1O[C@@H](/C=N/O)NO	79.6

## C19H22O2S2 (±0.3 kcal/mol)

isomer	ΔH relative to the lowest isomer listed (kcal/mol)
CCc1ccc2cc(CS[C@@H]3S[C@@H]4OCC[C@@H]4[C@H]3O)ccc2c1	0.0
CCc1ccc2cc(CS[C@@H]3S[C@H]4OCC[C@@H]4[C@@H]3O)ccc2c1	13.7
CCc1ccc2cc(CS[C@@H]3S[C@@H]4OCC[C@H]4[C@H]3O)ccc2c1	14.0
CCc1ccc2cc(CS[C@@H]3S[C@@H]4OCC[C@H]4[C@@H]3O)ccc2c1	14.0

## C8H14N2O (±0.5 kcal/mol)

isomer	ΔH relative to the lowest isomer listed (kcal/mol)
CC(C)(C)c1c[nH]c(CO)n1	0.0
CC(C)(C)c1nc(CO)c[nH]1	0.0
COc1nc(C(C)(C)C)c[nH]1	4.9
COc1c[nH]c(C(C)(C)C)n1	9.2
CC(C)(C)c1cc(CO)n[nH]1	13.3
COc1cc(C(C)(C)C)[nH]n1	19.8

## C12H15NO2S (±0.3 kcal/mol)

isomer	ΔH relative to the lowest isomer listed (kcal/mol)
NC[C@@H]1O[C@H](C(=O)c2ccccc2)CCS1	0.0
NC[C@@H]1O[C@@H](C(=O)c2ccccc2)CCS1	2.6